**Proton affinities of CCc1cc(N(C)C)ccn1 (calculated, gas phase, 298.15 K, machine-learned potential, ±0.5 kcal/mol)**

ion formed: atom; proton affinity (kcal/mol)
- CCc1cc(N(C)C)cc[nH+]1: N; 243.7
- CCc1cc([NH+](C)C)ccn1: N; 218.1